**Reaction energies (computed, isolated molecules, 298.15 K, ±0.03 eV)**

reaction,reaction enthalpy (eV),Gibbs energy of reaction (eV)
O=P(O)(O)OP(=O)(O)OCCl + O (water) ⇌ O=P(O)(O)OP(=O)(O)OCO + Cl (hydrogen chloride),-0.196,-0.161
O=P(O)(O)OP(=O)(O)OCO ⇌ O=COP(=O)(O)OP(=O)(O)O + [H][H] (hydrogen),0.675,0.283
O=P(O)(O)OP(=O)(O)OC[SiH3] + ClCl (chlorine) ⇌ O=P(O)(O)OP(=O)(O)OC([SiH3])Cl + Cl (hydrogen chloride),-1.118,-1.104
O=P(O)(O)OP(=O)(O)OCc1ccc(Cl)cc1 + ClCl (chlorine) ⇌ O=P(O)(O)OP(=O)(O)OCc1ccc(Cl)cc1Cl + Cl (hydrogen chloride),-1.186,-1.165
O=P(O)(O)OP(=O)(O)OCc1ccc(F)cc1 + ClCl (chlorine) ⇌ O=P(O)(O)OP(=O)(O)OCc1ccc(F)c(Cl)c1 + Cl (hydrogen chloride),-1.164,-1.100
O=P(O)(O)OP(=O)(O)OCc1ccccc1 + C (methane) ⇌ COP(=O)(O)OP(=O)(O)O + Cc1ccccc1 (toluene),0.206,0.027
O=P(O)(O)OP(=O)(O)OCc1ccco1 + C (methane) ⇌ COP(=O)(O)OP(=O)(O)O + Cc1ccco1 (2-methylfuran),0.149,0.002
O=P(O)(O)OP(=O)(O)OCc1cccs1 + ClCl (chlorine) ⇌ O=P(O)(O)OP(=O)(O)OC(Cl)c1cccs1 + Cl (hydrogen chloride),-1.064,-1.039
O=[N+]([O-])COP(=O)(O)OP(=O)(O)O + ClCl (chlorine) ⇌ O=[N+]([O-])C(Cl)OP(=O)(O)OP(=O)(O)O + Cl (hydrogen chloride),-0.768,-0.762
C=CCCOP(=O)(OC)OC + O (water) ⇌ C=CCCO + COP(=O)(O)OC,0.105,0.019
C=CCOP(=O)(OC)OC + Br (hydrogen bromide) ⇌ COP(=O)(OC)OCCCBr,-0.804,-0.316
CCCOP(=O)(OC)OC + C (methane) ⇌ CCC (propane) + COP(=O)(OC)OC (trimethyl phosphate),0.264,0.198